Calculated positions (Å), molecules relaxed and distorted. Atoms in the order of the SMILES, hydrogens last

**N[C@@H](C[C@@H]1CO1)c1ccc([N+](=O)[O-])cc1**

7852 meV higher:
{"atoms": ["N", "C", "C", "C", "C", "O", "C", "C", "C", "C", "N", "O", "O", "C", "C", "H", "H", "H", "H", "H", "H", "H", "H", "H", "H", "H", "H"],
 "positions": [[-0.358, -1.378, 1.592], [0.323, -0.327, 1.206], [1.545, -0.68, 0.501], [2.702, -1.184, 1.504], [3.446, -2.39, 1.318], [2.246, -2.421, 2.148], [-0.603, 0.37, 0.161], [-0.495, 1.826, 0.104], [-1.241, 2.555, -1.106], [-2.138, 1.857, -1.757], [-3.054, 2.254, -2.959], [-3.634, 1.719, -3.602], [-2.781, 3.532, -3.057], [-2.292, 0.412, -1.67], [-1.561, -0.37, -0.73], [-1.174, -1.12, 2.248], [0.163, -1.983, 2.22], [0.72, 0.37, 1.76], [1.944, 0.153, -0.153], [1.344, -1.567, -0.164], [3.033, -0.471, 2.156], [4.477, -2.39, 1.736], [3.377, -2.895, 0.415], [0.187, 2.296, 0.632], [-1.233, 3.403, -1.222], [-2.809, -0.234, -2.231], [-1.599, -1.442, -0.633]]}

Relaxed:
{"atoms": ["N", "C", "C", "C", "C", "O", "C", "C", "C", "C", "N", "O", "O", "C", "C", "H", "H", "H", "H", "H", "H", "H", "H", "H", "H", "H", "H"],
 "positions": [[-0.445, -1.437, 1.68], [0.243, -0.282, 1.117], [1.542, -0.753, 0.457], [2.577, -1.164, 1.465], [3.463, -2.304, 1.246], [2.354, -2.407, 2.145], [-0.63, 0.41, 0.094], [-0.525, 1.789, -0.089], [-1.268, 2.44, -1.064], [-2.123, 1.683, -1.85], [-2.915, 2.358, -2.885], [-3.683, 1.676, -3.547], [-2.757, 3.562, -3.025], [-2.258, 0.313, -1.69], [-1.504, -0.319, -0.71], [-1.179, -1.146, 2.311], [0.203, -2.019, 2.193], [0.513, 0.468, 1.874], [1.952, 0.056, -0.15], [1.313, -1.591, -0.204], [2.926, -0.376, 2.126], [4.434, -2.328, 1.722], [3.36, -2.878, 0.333], [0.143, 2.363, 0.54], [-1.201, 3.504, -1.219], [-2.94, -0.233, -2.323], [-1.594, -1.384, -0.551]]}

**CCOC(=O)COC(F)(F)F**

Relaxed:
{"atoms": ["C", "C", "O", "C", "O", "C", "O", "C", "F", "F", "F", "H", "H", "H", "H", "H", "H", "H"],
 "positions": [[1.75, 2.083, 0.504], [0.497, 2.276, -0.317], [0.074, 1.028, -0.909], [-0.633, 0.222, -0.108], [-0.942, 0.455, 1.025], [-1.01, -1.023, -0.886], [-1.685, -1.966, -0.068], [-0.897, -2.897, 0.488], [-0.382, -3.729, -0.427], [0.14, -2.372, 1.144], [-1.622, -3.604, 1.329], [1.557, 1.416, 1.342], [2.08, 3.043, 0.897], [2.548, 1.668, -0.108], [-0.319, 2.667, 0.286], [0.67, 2.929, -1.167], [-0.123, -1.454, -1.348], [-1.703, -0.745, -1.676]]}

9414 meV higher:
{"atoms": ["C", "C", "O", "C", "O", "C", "O", "C", "F", "F", "F", "H", "H", "H", "H", "H", "H", "H"],
 "positions": [[1.758, 2.052, 0.37], [0.699, 2.323, -0.561], [0.035, 1.011, -0.98], [-0.568, 0.411, -0.129], [-0.838, 0.303, 1.036], [-1.085, -0.928, -0.759], [-1.796, -1.855, -0.086], [-0.926, -2.842, 0.583], [-0.241, -3.716, -0.374], [0.197, -2.277, 1.002], [-1.533, -3.642, 1.503], [1.501, 1.376, 1.217], [2.253, 3.012, 0.849], [2.536, 1.625, -0.157], [-0.398, 2.509, 0.386], [0.589, 2.913, -1.024], [-0.004, -1.356, -1.251], [-1.634, -0.658, -1.487]]}